**Computed enthalpies of isomers (gas phase, 298.15 K)**

**C11H10FN5O6 (±4 kJ/mol)**

{"isomer": "C[C@@](F)(c1nonc1C(=O)O)[C@@H](O)Nc1cnnc(C(=O)O)c1", "delta_h_relative_to_the_lowest_isomer_listed_kj_per_mol": 0}
{"isomer": "O=C(Nc1n[nH]nc1C[C@@H](O)F)c1cc([N+](=O)[O-])cc(O)c1O", "delta_h_relative_to_the_lowest_isomer_listed_kj_per_mol": 11}

**C7H9FO3 (±2 kJ/mol)**

{"isomer": "CC(=O)OC/C=C/C(=O)CF", "delta_h_relative_to_the_lowest_isomer_listed_kj_per_mol": 69}
{"isomer": "C#CCCOC(=O)OCCF", "delta_h_relative_to_the_lowest_isomer_listed_kj_per_mol": 175}
{"isomer": "COC(=O)CC(=O)/C=C/CF", "delta_h_relative_to_the_lowest_isomer_listed_kj_per_mol": 76}
{"isomer": "COC(=O)[C@@H]1CC[C@@H](F)C1=O", "delta_h_relative_to_the_lowest_isomer_listed_kj_per_mol": 20}
{"isomer": "CC#CCOC(=O)OCCF", "delta_h_relative_to_the_lowest_isomer_listed_kj_per_mol": 172}
{"isomer": "CC(=O)CCC(=O)/C=C(\\O)F", "delta_h_relative_to_the_lowest_isomer_listed_kj_per_mol": 0}
{"isomer": "CC(=O)OCC(=O)/C=C/CF", "delta_h_relative_to_the_lowest_isomer_listed_kj_per_mol": 64}
{"isomer": "FCOCOCc1ccco1", "delta_h_relative_to_the_lowest_isomer_listed_kj_per_mol": 154}

**C12H18N2Si (±1 kJ/mol)**

{"isomer": "C[Si](C)(C)c1cc(/N=C/C2CC2)ccn1", "delta_h_relative_to_the_lowest_isomer_listed_kj_per_mol": 0}
{"isomer": "C[Si](C)(C)c1cc(/N=C\\C2CC2)ccn1", "delta_h_relative_to_the_lowest_isomer_listed_kj_per_mol": 7}

**C9H10N6S (±1.1 kJ/mol)**

{"isomer": "C(=N/[C@@H]1CCc2nsnc2C1)/c1ncn[nH]1", "delta_h_relative_to_the_lowest_isomer_listed_kj_per_mol": 23}
{"isomer": "C(=N\\[C@@H]1CCc2nsnc2C1)/c1ncn[nH]1", "delta_h_relative_to_the_lowest_isomer_listed_kj_per_mol": 0}

**C13H23BN2O2 (±3 kJ/mol)**

{"isomer": "CC(C)(C)[C@@]1(B(O)O)C[C@@H](C#N)[C@@H]2NCCC[C@@H]21", "delta_h_relative_to_the_lowest_isomer_listed_kj_per_mol": 0}
{"isomer": "COB(OCCC1CCCCC1)n1nccc1C", "delta_h_relative_to_the_lowest_isomer_listed_kj_per_mol": 19}

**C7H16OS2 (±1.9 kJ/mol)**

{"isomer": "COCSSCC(C)(C)C", "delta_h_relative_to_the_lowest_isomer_listed_kj_per_mol": 42}
{"isomer": "CC(C)(C)CSSCCO", "delta_h_relative_to_the_lowest_isomer_listed_kj_per_mol": 0}
{"isomer": "CC(C)CSSCCCO", "delta_h_relative_to_the_lowest_isomer_listed_kj_per_mol": 8}

**C13H16N4O4 (±1.3 kJ/mol)**

{"isomer": "O=C(O)CC(=O)[C@@H]1CCNC[C@@H]1NC(=O)c1ccncn1", "delta_h_relative_to_the_lowest_isomer_listed_kj_per_mol": 0}
{"isomer": "O=C(O)CC(=O)[C@@H]1CCNC[C@H]1NC(=O)c1ccncn1", "delta_h_relative_to_the_lowest_isomer_listed_kj_per_mol": 14}

**C3H5F3O3 (±1.7 kJ/mol)**

{"isomer": "CC(O)(O)OC(F)(F)F", "delta_h_relative_to_the_lowest_isomer_listed_kj_per_mol": 8}
{"isomer": "C[C@@H](OO)OC(F)(F)F", "delta_h_relative_to_the_lowest_isomer_listed_kj_per_mol": 291}
{"isomer": "OCC(O)(O)C(F)(F)F", "delta_h_relative_to_the_lowest_isomer_listed_kj_per_mol": 49}
{"isomer": "OC[C@@H](O)OC(F)(F)F", "delta_h_relative_to_the_lowest_isomer_listed_kj_per_mol": 59}
{"isomer": "OC(O)COC(F)(F)F", "delta_h_relative_to_the_lowest_isomer_listed_kj_per_mol": 57}
{"isomer": "OC(O)(O)CC(F)(F)F", "delta_h_relative_to_the_lowest_isomer_listed_kj_per_mol": 0}
{"isomer": "OOCCOC(F)(F)F", "delta_h_relative_to_the_lowest_isomer_listed_kj_per_mol": 330}